# Vibrations (computed, isolated molecules, harmonic)

## O=C(N[C@@]12CCCC[C@@H]1CCCC2)c1ncn[nH]1, C13H20N4O

Frequencies (harmonic, cm-1): 32, 51, 74, 89, 112, 155, 181, 188, 206, 238, 249, 286, 324, 348, 377, 395, 424, 460, 502, 526, 558, 561, 574, 618, 631, 682, 712, 725, 775, 804, 814, 838, 862, 865, 892, 901, 905, 928, 958, 979, 982, 1011, 1013, 1033, 1037, 1056, 1072, 1099, 1114, 1126, 1139, 1149, 1161, 1192, 1195, 1203, 1216, 1243, 1266, 1288, 1290, 1303, 1304, 1319, 1326, 1337, 1358, 1366, 1372, 1374, 1386, 1389, 1393, 1410, 1415, 1421, 1485, 1490, 1494, 1496, 1498, 1506, 1509, 1511, 1519, 1552, 1606, 1736, 2993, 3017, 3023, 3028, 3033, 3036, 3037, 3046, 3047, 3066, 3072, 3079, 3083, 3086, 3097, 3106, 3113, 3277, 3582, 3659
Zero-point energy: 873 kJ/mol
Entropy at 298.15 K (vibrations below 60 cm^-1 counted as 60): 518.9 J/(mol K)
Rotational constants (GHz): 0.749, 0.262, 0.240

## c1cc2cc(NC[C@H]3CC[C@H]4CCC[C@@H]4C3)ccc2o1, C18H23NO

Frequencies (harmonic, cm-1): 20, 24, 52, 70, 88, 118, 160, 182, 202, 223, 228, 294, 323, 331, 353, 389, 406, 430, 455, 478, 491, 520, 540, 586, 591, 621, 629, 634, 676, 742, 769, 770, 774, 790, 811, 820, 846, 852, 864, 872, 897, 902, 914, 931, 943, 944, 971, 982, 985, 1010, 1025, 1064, 1064, 1078, 1107, 1112, 1122, 1129, 1135, 1148, 1168, 1176, 1184, 1198, 1220, 1227, 1244, 1254, 1268, 1281, 1285, 1296, 1302, 1317, 1326, 1328, 1333, 1341, 1349, 1357, 1374, 1378, 1381, 1387, 1408, 1410, 1422, 1471, 1484, 1492, 1493, 1500, 1502, 1516, 1520, 1526, 1528, 1578, 1644, 1670, 2959, 2969, 2991, 2996, 3017, 3018, 3026, 3035, 3036, 3064, 3064, 3069, 3073, 3079, 3087, 3096, 3114, 3174, 3209, 3214, 3256, 3282, 3573
Zero-point energy: 993 kJ/mol
Entropy at 298.15 K (vibrations below 60 cm^-1 counted as 60): 548.3 J/(mol K)
Rotational constants (GHz): 0.754, 0.134, 0.130

## c1cc2cc(NC[C@H]3CC[C@@H]4CCC[C@H]4C3)ccc2o1, C18H23NO

Frequencies (harmonic, cm-1): 17, 32, 35, 70, 95, 119, 167, 173, 219, 228, 263, 279, 326, 340, 359, 391, 425, 430, 440, 462, 482, 500, 534, 584, 603, 605, 617, 636, 645, 742, 763, 770, 770, 791, 804, 812, 845, 852, 865, 872, 893, 903, 915, 926, 938, 942, 963, 977, 997, 1024, 1032, 1060, 1065, 1078, 1096, 1110, 1128, 1136, 1138, 1153, 1168, 1173, 1185, 1196, 1218, 1243, 1245, 1252, 1267, 1284, 1289, 1302, 1306, 1307, 1318, 1325, 1328, 1336, 1348, 1360, 1369, 1374, 1387, 1397, 1402, 1407, 1409, 1473, 1484, 1491, 1492, 1498, 1500, 1504, 1518, 1521, 1535, 1578, 1645, 1670, 2968, 2981, 2991, 3000, 3014, 3017, 3033, 3036, 3036, 3052, 3058, 3064, 3068, 3076, 3086, 3095, 3113, 3171, 3202, 3214, 3256, 3283, 3603
Zero-point energy: 993 kJ/mol
Entropy at 298.15 K (vibrations below 60 cm^-1 counted as 60): 546.2 J/(mol K)
Rotational constants (GHz): 0.652, 0.151, 0.149

## OB(O)CO[SiH2]c1ccccc1, C7H11BO3Si

Frequencies (harmonic, cm-1): 11, 22, 36, 83, 121, 146, 180, 210, 307, 359, 396, 401, 445, 473, 487, 590, 625, 642, 679, 706, 711, 749, 769, 802, 838, 872, 910, 916, 941, 957, 995, 1012, 1015, 1023, 1050, 1072, 1096, 1100, 1146, 1176, 1208, 1254, 1299, 1302, 1357, 1420, 1464, 1470, 1483, 1523, 1616, 1639, 2228, 2274, 3006, 3049, 3163, 3165, 3184, 3195, 3205, 3798, 3859
Zero-point energy: 462 kJ/mol
Entropy at 298.15 K (vibrations below 60 cm^-1 counted as 60): 468.8 J/(mol K)
Rotational constants (GHz): 1.519, 0.367, 0.345

## FC(F)(F)c1cnc2nn[nH]c2c1, C6H3F3N4

Frequencies (harmonic, cm-1): 19, 92, 163, 230, 255, 295, 365, 396, 453, 475, 481, 558, 586, 597, 680, 690, 699, 766, 810, 814, 915, 952, 968, 997, 1030, 1086, 1190, 1204, 1211, 1263, 1304, 1343, 1371, 1385, 1409, 1442, 1558, 1620, 1672, 3185, 3222, 3677
Zero-point energy: 260 kJ/mol
Entropy at 298.15 K (vibrations below 60 cm^-1 counted as 60): 403.4 J/(mol K)
Rotational constants (GHz): 2.215, 0.478, 0.422

## N[C@H](Cc1ccccc1)C[C@H]1CO1, C11H15NO

Frequencies (harmonic, cm-1): 34, 42, 63, 71, 108, 165, 252, 253, 295, 346, 358, 412, 423, 460, 491, 552, 604, 629, 712, 762, 784, 829, 852, 861, 876, 899, 904, 938, 960, 989, 1005, 1015, 1019, 1031, 1050, 1092, 1100, 1125, 1162, 1164, 1172, 1180, 1199, 1203, 1234, 1266, 1268, 1288, 1299, 1331, 1349, 1364, 1401, 1422, 1455, 1470, 1482, 1490, 1533, 1535, 1632, 1654, 1664, 2982, 3033, 3037, 3084, 3091, 3110, 3131, 3168, 3174, 3186, 3195, 3205, 3207, 3492, 3573
Zero-point energy: 635 kJ/mol
Entropy at 298.15 K (vibrations below 60 cm^-1 counted as 60): 465.7 J/(mol K)
Rotational constants (GHz): 2.314, 0.329, 0.315